Bond lengths and angles (computed, gas phase, atoms numbered as in the SMILES, hydrogens last)

CCOc1cc(/C=N/O)cs1:

{"bond": "C1-C2", "length_angstrom": 1.506}
{"bond": "C2-O3", "length_angstrom": 1.428}
{"bond": "O3-C4", "length_angstrom": 1.344}
{"bond": "C4:C5", "length_angstrom": 1.362}
{"bond": "C5:C6", "length_angstrom": 1.433}
{"bond": "C6-C7", "length_angstrom": 1.452}
{"bond": "C7=N8", "length_angstrom": 1.279}
{"bond": "N8-O9", "length_angstrom": 1.401}
{"bond": "C6:C10", "length_angstrom": 1.366}
{"bond": "C10:S11", "length_angstrom": 1.717}
{"bond": "S11:C4", "length_angstrom": 1.732}
{"bond": "C1-H12", "length_angstrom": 1.089}
{"bond": "C1-H13", "length_angstrom": 1.088}
{"bond": "C1-H14", "length_angstrom": 1.088}
{"bond": "C2-H15", "length_angstrom": 1.092}
{"bond": "C2-H16", "length_angstrom": 1.093}
{"bond": "C5-H17", "length_angstrom": 1.077}
{"bond": "C7-H18", "length_angstrom": 1.087}
{"bond": "O9-H19", "length_angstrom": 0.959}
{"bond": "C10-H20", "length_angstrom": 1.077}

{"angle": "C1-C2-O3", "value_degrees": 107.5}
{"angle": "C2-O3-C4", "value_degrees": 114.6}
{"angle": "O3-C4-C5", "value_degrees": 130.9}
{"angle": "O3-C4-S11", "value_degrees": 116.4}
{"angle": "C5-C4-S11", "value_degrees": 112.7}
{"angle": "C4-C5-C6", "value_degrees": 111.3}
{"angle": "C5-C6-C7", "value_degrees": 124.7}
{"angle": "C5-C6-C10", "value_degrees": 112.9}
{"angle": "C7-C6-C10", "value_degrees": 122.4}
{"angle": "C6-C7-N8", "value_degrees": 120.3}
{"angle": "C7-N8-O9", "value_degrees": 110.2}
{"angle": "C6-C10-S11", "value_degrees": 112.1}
{"angle": "C10-S11-C4", "value_degrees": 91.0}

CCOc1cc(/C=N\O)cs1:

{"bond": "C1-C2", "length_angstrom": 1.506}
{"bond": "C2-O3", "length_angstrom": 1.428}
{"bond": "O3-C4", "length_angstrom": 1.345}
{"bond": "C4:C5", "length_angstrom": 1.364}
{"bond": "C5:C6", "length_angstrom": 1.436}
{"bond": "C6-C7", "length_angstrom": 1.456}
{"bond": "C7=N8", "length_angstrom": 1.282}
{"bond": "N8-O9", "length_angstrom": 1.402}
{"bond": "C6:C10", "length_angstrom": 1.372}
{"bond": "C10:S11", "length_angstrom": 1.712}
{"bond": "S11:C4", "length_angstrom": 1.729}
{"bond": "C1-H12", "length_angstrom": 1.089}
{"bond": "C1-H13", "length_angstrom": 1.088}
{"bond": "C1-H14", "length_angstrom": 1.088}
{"bond": "C2-H15", "length_angstrom": 1.092}
{"bond": "C2-H16", "length_angstrom": 1.093}
{"bond": "C5-H17", "length_angstrom": 1.073}
{"bond": "C7-H18", "length_angstrom": 1.083}
{"bond": "O9-H19", "length_angstrom": 0.959}
{"bond": "C10-H20", "length_angstrom": 1.077}

{"angle": "C1-C2-O3", "value_degrees": 107.4}
{"angle": "C2-O3-C4", "value_degrees": 114.7}
{"angle": "O3-C4-C5", "value_degrees": 130.7}
{"angle": "O3-C4-S11", "value_degrees": 116.5}
{"angle": "C5-C4-S11", "value_degrees": 112.8}
{"angle": "C4-C5-C6", "value_degrees": 111.4}
{"angle": "C5-C6-C7", "value_degrees": 128.7}
{"angle": "C5-C6-C10", "value_degrees": 112.3}
{"angle": "C7-C6-C10", "value_degrees": 119.0}
{"angle": "C6-C7-N8", "value_degrees": 131.6}
{"angle": "C7-N8-O9", "value_degrees": 112.7}
{"angle": "C6-C10-S11", "value_degrees": 112.5}
{"angle": "C10-S11-C4", "value_degrees": 91.0}